## Conformers, computed (gas phase, atoms numbered as in the SMILES, hydrogens last, machine-learned potential, ±0.4 kJ/mol)

### CC(=O)C/C(=N\O)P(C)C

conformer	shape	relative energy (kJ/mol)
1	C1-C2-C4-C5 -142°; C2-C4-C5-N6 67°; C5-N6-O7-H16 -178°; C4-C5-P8-C9 170°	0.0
2	C1-C2-C4-C5 64°; C2-C4-C5-N6 -92°; C5-N6-O7-H16 -176°; C4-C5-P8-C9 -65°	1.0
3	C1-C2-C4-C5 42°; C2-C4-C5-N6 -98°; C5-N6-O7-H16 -177°; C4-C5-P8-C9 169°	3.7
4	C1-C2-C4-C5 66°; C2-C4-C5-N6 -126°; C5-N6-O7-H16 -180°; C4-C5-P8-C9 56°	4.4

### C[Si](C)(C)[C@@H]1O[C@H]1C(F)F

conformer	shape	relative energy (kJ/mol)
1	C1-Si2-C5-O6 170°; O6-C7-C8-F9 157°	0.0
2	C1-Si2-C5-O6 169°; O6-C7-C8-F9 -77°	7.7

### O=C(O[C@@H]1C[C@@H](C(F)F)CCNCO1)C1CCCC1

conformer	shape	relative energy (kJ/mol)
1	O1-C2-O3-C4 6°; C2-O3-C4-C5 -163°; C5-C6-C7-F8 -57°; O1-C2-C15-C16 -88°	0.0
2	O1-C2-O3-C4 9°; C2-O3-C4-C5 -162°; C5-C6-C7-F8 65°; O1-C2-C15-C16 -98°	8.1
3	O1-C2-O3-C4 9°; C2-O3-C4-C5 -162°; C5-C6-C7-F8 -178°; O1-C2-C15-C16 123°	11.3
4	O1-C2-O3-C4 3°; C2-O3-C4-C5 -85°; C5-C6-C7-F8 -59°; O1-C2-C15-C16 119°	11.4
5	O1-C2-O3-C4 2°; C2-O3-C4-C5 -82°; C5-C6-C7-F8 -175°; O1-C2-C15-C16 -16°	12.0